Calculated isomers (gas phase, 298.15 K, machine-learned potential, ±0.3 kcal/mol)

C12H19BN4O4S

isomer: relative enthalpy (kcal/mol)
OCC[C@]1(Sc2ccnnn2)CC[C@@H](/C=N/OB(O)O)CC1: 6.9
OCC[C@]1(Sc2ccnnn2)CC[C@H](/C=N\OB(O)O)CC1: 0.6
OCC[C@]1(Sc2ccnnn2)CC[C@@H](/C=N\OB(O)O)CC1: 0.0

C11H20N2

C1C[C@@H]2[C@H]3CC[C@@H]3CN[C@@H]2CCN1: 8.9
C1C[C@@H]2[C@@H]3CC[C@H]3CN[C@H]2CCN1: 8.9
C1C[C@@H]2[C@@H]3CC[C@@H]3CN[C@@H]2CCN1: 2.1
C1C[C@@H]2[C@@H]3CC[C@@H]3CN[C@H]2CCN1: 0.0